Vibrations, calculated (gas phase, harmonic)

N/C=C/C=C\B(O)O, C4H8BNO2

Harmonic vibrations (cm^-1): 45, 111, 135, 189, 230, 318, 349, 414, 436, 502, 508, 569, 584, 658, 666, 781, 794, 868, 963, 1014, 1025, 1041, 1056, 1132, 1228, 1265, 1316, 1337, 1350, 1414, 1478, 1630, 1658, 1706, 3106, 3129, 3170, 3195, 3579, 3692, 3851, 3895
Zero-point energy: 337.3 kJ/mol
Entropy at 298.15 K (vibrations below 60 cm^-1 counted as 60): 385.8 J/(mol K)
Rotational constants (GHz): 5.537, 0.852, 0.739

N/C=C/C=C/CCl, C5H8ClN

Harmonic vibrations (cm^-1): 55, 106, 142, 169, 285, 332, 348, 403, 475, 553, 592, 708, 815, 859, 915, 942, 1000, 1060, 1103, 1162, 1200, 1228, 1280, 1312, 1326, 1337, 1398, 1491, 1652, 1688, 1720, 3089, 3131, 3149, 3152, 3167, 3174, 3575, 3685
Zero-point energy: 321.7 kJ/mol
Entropy at 298.15 K (vibrations below 60 cm^-1 counted as 60): 377.0 J/(mol K)
Rotational constants (GHz): 10.819, 0.589, 0.582

N/C=C\C=C/CCl, C5H8ClN

Harmonic vibrations (cm^-1): 88, 104, 186, 223, 266, 357, 440, 483, 548, 617, 706, 729, 762, 816, 919, 946, 967, 998, 1055, 1108, 1172, 1198, 1270, 1285, 1324, 1420, 1471, 1499, 1657, 1682, 1708, 3099, 3138, 3167, 3179, 3181, 3198, 3555, 3683
Zero-point energy: 324.2 kJ/mol
Entropy at 298.15 K (vibrations below 60 cm^-1 counted as 60): 364.3 J/(mol K)
Rotational constants (GHz): 3.444, 1.429, 1.086

N/C=C\C=C/Cl, C4H6ClN

Harmonic vibrations (cm^-1): 51, 148, 220, 255, 388, 515, 543, 586, 685, 718, 770, 781, 924, 965, 1029, 1102, 1190, 1253, 1316, 1355, 1456, 1631, 1661, 1708, 3158, 3193, 3219, 3235, 3589, 3695
Zero-point energy: 247.3 kJ/mol
Entropy at 298.15 K (vibrations below 60 cm^-1 counted as 60): 345.1 J/(mol K)
Rotational constants (GHz): 11.186, 1.151, 1.045